## Enthalpies of homolysis (calculated, gas phase, 298.15 K, some bonds left out, from a machine-learned potential, ±0.02 eV)

### O=C(O)n1ccnn1

bond: radicals formed; enthalpy of homolysis (eV)
C-H: O=C(O)n1[c]cnn1 + [H]; 5.362
C-H: O=C(O)n1c[c]nn1 + [H]; 5.239
O-H: [O]C(=O)n1ccnn1 + [H]; 4.987
C-O: O=[C]n1ccnn1 + [OH]; 4.927
C-N: O=[C]O + C1=CN=N[N]1; 4.301

### O=C(O)n1cnc(O)n1

C-O: O=C(O)n1cn[c]n1 + [OH]; 5.297
C-H: O=C(O)n1[c]nc(O)n1 + [H]; 5.241
O-H: [O]C(=O)n1cnc(O)n1 + [H]; 4.992
C-O: O=[C]n1cnc(O)n1 + [OH]; 4.938
O-H: [O]c1ncn(C(=O)O)n1 + [H]; 4.047
C-N: O=[C]O + OC1=N[N]C=N1; 3.999

### O=C(O)n1cncn1

C-H: O=C(O)n1[c]ncn1 + [H]; 5.230
C-H: O=C(O)n1cn[c]n1 + [H]; 5.179
O-H: [O]C(=O)n1cncn1 + [H]; 4.971
C-O: O=[C]n1cncn1 + [OH]; 4.927
C-N: O=[C]O + C1=NC=N[N]1; 4.356

### O=C(O)n1nccn1

C-H: O=C(O)n1n[c]cn1 + [H]; 5.204
O-H: [O]C(=O)n1nccn1 + [H]; 4.865
C-O: O=[C]n1nccn1 + [OH]; 4.836

### O=C(O)n1nncc1CS(=O)(=O)c1ccccc1F

C-F: O=C(O)n1nncc1CS(=O)(=O)c1[c]cccc1 + [F]; 5.410
C-H: O=C(O)n1nn[c]c1CS(=O)(=O)c1ccccc1F + [H]; 5.268
C-C: O=C(O)n1[c]cnn1 + [CH2]S(=O)(=O)c1ccccc1F; 5.075
C-H: O=C(O)n1nncc1CS(=O)(=O)c1ccc[c]c1F + [H]; 5.029
O-H: [O]C(=O)n1nncc1CS(=O)(=O)c1ccccc1F + [H]; 5.018
C-H: O=C(O)n1nncc1CS(=O)(=O)c1[c]cccc1F + [H]; 5.005
C-H: O=C(O)n1nncc1CS(=O)(=O)c1c[c]ccc1F + [H]; 4.958
C-O: O=[C]n1nncc1CS(=O)(=O)c1ccccc1F + [OH]; 4.943
C-H: O=C(O)n1nncc1CS(=O)(=O)c1cc[c]cc1F + [H]; 4.919
C-N: O=[C]O + O=S(=O)(CC1=CN=N[N]1)c1ccccc1F; 4.173
C-H: O=C(O)n1nncc1[CH]S(=O)(=O)c1ccccc1F + [H]; 3.939
C-S: O=C(O)n1nncc1C[S](=O)=O + Fc1[c]cccc1; 3.644
C-S: [CH2]c1cnnn1C(=O)O + O=[S](=O)c1ccccc1F; 2.598

### O=C(O)n1nnnc1Br

O-H: [O]C(=O)n1nnnc1Br + [H]; 4.935
C-O: O=[C]n1nnnc1Br + [OH]; 4.833
C-N: O=[C]O + BrC1=NN=N[N]1; 3.980
C-Br: O=C(O)n1[c]nnn1 + [Br]; 3.670

### O=C(OC(F)(F)F)c1nsnc1OC(F)(F)F

C-F: O=C(O[C](F)F)c1nsnc1OC(F)(F)F + [F]; 5.509
C-F: O=C(OC(F)(F)F)c1nsnc1O[C](F)F + [F]; 5.506
C-O: O=C(OC(F)(F)F)c1[c]nsn1 + [O]C(F)(F)F; 4.715
C-C: O=[C]OC(F)(F)F + FC(F)(F)Oc1[c]nsn1; 4.438
C-O: O=[C]c1nsnc1OC(F)(F)F + [O]C(F)(F)F; 4.417
C-O: [O]C(=O)c1nsnc1OC(F)(F)F + F[C](F)F; 4.289
C-O: [O]c1nsnc1C(=O)OC(F)(F)F + F[C](F)F; 3.631

### O=C(OC(F)B(O)O)N(O)CSc1ccc(Cl)cc1

B-O: O=C(OC(F)[B]O)N(O)CSc1ccc(Cl)cc1 + [OH]; 6.590
O-H: [O]B(O)C(F)OC(=O)N(O)CSc1ccc(Cl)cc1 + [H]; 5.100
C-H: O=C(OC(F)B(O)O)N(O)CSc1c[c]c(Cl)cc1 + [H]; 4.975
C-H: O=C(OC(F)B(O)O)N(O)CSc1[c]cc(Cl)cc1 + [H]; 4.900
C-F: O=C(O[CH]B(O)O)N(O)CSc1ccc(Cl)cc1 + [F]; 4.523
C-B: O=C(O[CH]F)N(O)CSc1ccc(Cl)cc1 + O[B]O; 4.451
C-Cl: O=C(OC(F)B(O)O)N(O)CSc1cc[c]cc1 + [Cl]; 4.198
C-H: O=C(O[C](F)B(O)O)N(O)CSc1ccc(Cl)cc1 + [H]; 4.050
C-H: O=C(OC(F)B(O)O)N(O)[CH]Sc1ccc(Cl)cc1 + [H]; 4.033
C-O: O=[C]N(O)CSc1ccc(Cl)cc1 + [O]C(F)B(O)O; 3.824
C-S: O=C(OC(F)B(O)O)N(O)C[S] + Clc1cc[c]cc1; 3.819
C-N: O=[C]OC(F)B(O)O + O[N]CSc1ccc(Cl)cc1; 3.477
O-H: [O]N(CSc1ccc(Cl)cc1)C(=O)OC(F)B(O)O + [H]; 3.415
C-N: O=C([N]O)OC(F)B(O)O + [CH2]Sc1ccc(Cl)cc1; 2.816
N-O: O=C([N]CSc1ccc(Cl)cc1)OC(F)B(O)O + [OH]; 2.795
C-S: [CH2]N(O)C(=O)OC(F)B(O)O + [S]c1ccc(Cl)cc1; 2.648